**Electron affinities of radicals, calculated (gas phase, 298.15 K, ±1.8 kJ/mol)**

{"radical": "O=NC([S])CCc1ccccc1", "anion": "O=NC([S-])CCc1ccccc1", "electron_affinity_kj_per_mol": 279.0}
{"radical": "O=NC([S])C[SiH3]", "anion": "O=NC([S-])C[SiH3]", "electron_affinity_kj_per_mol": 287.0}
{"radical": "O=NC[CH]C(=O)O", "anion": "O=NC[CH-]C(=O)O", "electron_affinity_kj_per_mol": 216.1}
{"radical": "[O]C(=O)CCN=O", "anion": "O=NCCC(=O)[O-]", "electron_affinity_kj_per_mol": 362.8}